Calculated conformers (gas phase, atoms numbered as in the SMILES, hydrogens last, machine-learned potential, ±0.1 kcal/mol):

CC(=O)[C@]1(Br)C[C@H](F)[C@@]1(S)N(C)C

conformer,shape,energy above the lowest (kcal/mol)
1,C1-C2-C4-Br5 89°; C7-C9-S10-H20 -157°; C7-C9-N11-C12 171°,0.00
2,C1-C2-C4-Br5 86°; C7-C9-S10-H20 40°; C7-C9-N11-C12 -63°,0.26
3,C1-C2-C4-Br5 -71°; C7-C9-S10-H20 37°; C7-C9-N11-C12 169°,0.93
4,C1-C2-C4-Br5 -64°; C7-C9-S10-H20 -164°; C7-C9-N11-C12 -61°,2.45

CC(=O)[C@]1(Br)C[C@@H](F)[C@]1(S)N(C)C

conformer,shape,energy above the lowest (kcal/mol)
1,C1-C2-C4-Br5 -36°; C7-C9-S10-H20 -53°; C7-C9-N11-C12 55°,0.00
2,C1-C2-C4-Br5 141°; C7-C9-S10-H20 153°; C7-C9-N11-C12 -174°,3.37
3,C1-C2-C4-Br5 -17°; C7-C9-S10-H20 -70°; C7-C9-N11-C12 -158°,6.18
4,C1-C2-C4-Br5 -41°; C7-C9-S10-H20 36°; C7-C9-N11-C12 61°,7.03

CC(=O)[C@]1(Br)C[C@@H](F)[C@@]1(S)N(C)C

conformer,shape,energy above the lowest (kcal/mol)
1,C1-C2-C4-Br5 86°; C7-C9-S10-H20 -155°; C7-C9-N11-C12 -58°,0.00
2,C1-C2-C4-Br5 84°; C7-C9-S10-H20 48°; C7-C9-N11-C12 -60°,1.21
3,C1-C2-C4-Br5 -70°; C7-C9-S10-H20 55°; C7-C9-N11-C12 -60°,1.72
4,C1-C2-C4-Br5 -61°; C7-C9-S10-H20 -50°; C7-C9-N11-C12 171°,2.20

CC(=O)[C@]1(Br)CC[C@](C)(Cl)CCCS1

conformer,shape,energy above the lowest (kcal/mol)
1,C1-C2-C4-Br5 -34°,0.00
2,C1-C2-C4-Br5 -73°,0.08
3,C1-C2-C4-Br5 -73°,1.80
4,C1-C2-C4-Br5 75°,2.59